# Calculated isomers of C7H9NO2 (isolated molecules, 298.15 K, ±0.009 eV)

isomer	enthalpy above the lowest of these (eV)
C=C/C=C(/C=O)NC(C)=O	0.014
C=C/C=C(\C=O)NC(C)=O	0.000